Calculated electron affinities of radicals (gas phase, 298.15 K, ±0.5 kcal/mol)

radical	anion	electron affinity (kcal/mol)
OC(O)([S])CC(F)F	OC(O)([S-])CC(F)F	71.9